**Conformers of C(=N\c1ccccn1)/C1CCNCC1 (calculated, isolated molecules, atoms numbered as in the SMILES, hydrogens last, ±0.1 kcal/mol)**

{"conformer": "1", "shape": "C1-N2-C3-C4 -151°; N2-C1-C9-C10 -3°; C1 on C9 equatorial", "relative_energy_kcal_per_mol": 0.00}
{"conformer": "2", "shape": "C1-N2-C3-C4 151°; N2-C1-C9-C10 118°; C1 on C9 equatorial", "relative_energy_kcal_per_mol": 0.17}
{"conformer": "3", "shape": "C1-N2-C3-C4 168°; N2-C1-C9-C10 4°", "relative_energy_kcal_per_mol": 5.88}
{"conformer": "4", "shape": "C1-N2-C3-C4 -155°; N2-C1-C9-C10 -9°", "relative_energy_kcal_per_mol": 5.93}